# Computed electron affinities of radicals (gas phase, 298.15 K, machine-learned potential, ±0.02 eV)

radical	anion	electron affinity (eV)
CN(C)c1cocc1C[NH]	CN(C)c1cocc1C[NH-]	1.116
CN(C)c1cocc1[NH]	CN(C)c1cocc1[NH-]	1.210
CN(C)c1cocc1[S]	CN(C)c1cocc1[S-]	2.173